Geometry, calculated (gas phase, Å, at the energy minimum)

**COc1cccc(NC(=O)CSC)c1, C10H13NO2S**

Rotational constants (GHz): 1.192, 0.304, 0.258

27
COc1cccc(NC(=O)CSC)c1 C10H13NO2S
C -0.88 2.81 1.08
H -1.27 -1.00 0.57
H 2.87 -1.34 -3.40
H -0.76 3.87 1.22
C 2.90 -0.40 -2.85
C 0.06 0.67 0.52
H 3.45 0.34 -3.43
C -2.12 2.22 1.29
O -3.50 0.35 1.33
N 1.20 -0.06 0.12
C 2.72 -1.83 -0.53
H 1.18 2.50 0.53
S 3.79 -0.61 -1.30
H -4.72 -1.25 1.37
H 2.04 0.48 -0.02
H -2.98 2.80 1.59
H 3.22 -2.16 0.38
C 0.21 2.04 0.69
O 0.41 -2.20 -0.09
H -3.45 -1.35 0.13
H 1.89 -0.04 -2.67
C 1.31 -1.38 -0.15
H 2.61 -2.70 -1.18
C -2.26 0.85 1.10
C -1.18 0.06 0.72
C -3.68 -1.05 1.15
H -3.05 -1.61 1.84

**O=S(=O)(C#Cc1ccc(Cl)cc1)Nc1nc2ccccc2[nH]1, C15H10ClN3O2S**

Rotational constants (GHz): 0.302, 0.165, 0.116

32
O=S(=O)(C#Cc1ccc(Cl)cc1)Nc1nc2ccccc2[nH]1 C15H10ClN3O2S
C -1.77 -3.73 0.95
C 0.84 1.05 -1.87
C 0.45 0.36 -3.02
S 2.13 1.93 2.46
H -1.81 3.20 -1.50
C 0.02 2.06 -1.34
C -1.49 -3.57 2.30
O 1.24 3.04 2.54
N 1.96 0.86 -1.07
H -1.09 0.21 -4.50
C -0.73 -2.49 2.71
C -1.57 1.73 -3.06
H -0.19 -1.03 -0.31
H 0.40 3.18 0.47
C 1.19 0.52 2.49
C -0.26 -1.57 1.77
C 0.52 -0.45 2.17
O 3.24 1.80 3.33
H 3.52 1.28 0.83
N 2.73 1.91 0.92
C -0.56 -1.74 0.41
C -1.19 2.42 -1.92
H -2.50 1.98 -3.54
C 1.82 1.75 -0.13
Cl -2.71 -5.09 0.44
H -1.54 -2.97 -1.04
C -0.76 0.72 -3.60
H -0.50 -2.35 3.76
H 1.07 -0.41 -3.44
N 0.70 2.51 -0.22
C -1.31 -2.83 0.00
H -1.86 -4.29 3.02

**C[C@H]([C@H]1CCN[C@H]2C[C@H]12)[C@H]1OC[C@H](C(F)(F)F)c2ncoc21, C15H19F3N2O2**

Rotational constants (GHz): 0.669, 0.141, 0.138

41
C[C@H]([C@H]1CCN[C@H]2C[C@H]12)[C@H]1OC[C@H](C(F)(F)F)c2ncoc21 C15H19F3N2O2
N -3.02 2.17 -0.50
H 1.67 1.14 2.52
H -1.77 3.17 -1.90
C 1.66 0.02 -0.08
H 1.44 0.96 -0.59
F -5.63 -0.77 1.51
H 1.00 -1.07 1.63
C 1.39 -1.51 -2.51
C 1.72 -1.11 -1.08
H 2.12 -2.00 -0.59
C 3.15 0.00 0.39
O -0.94 1.52 -0.96
C -0.71 -0.48 0.58
C 0.70 1.02 2.04
F -5.66 1.20 0.64
F -4.98 -0.48 -0.53
H 3.28 -0.88 1.02
H 2.51 0.31 -2.48
C 2.65 -0.73 -2.19
H -2.99 -1.69 0.54
N 3.99 -1.04 -1.79
H -3.66 0.81 2.16
C -3.56 0.28 1.21
C 0.70 -0.17 1.09
H 0.47 1.94 1.51
H -0.65 -1.31 -0.14
C 4.23 -0.02 -0.73
H 4.66 -0.88 -2.53
H -3.28 -1.58 2.29
O -1.48 -0.90 1.71
H 0.68 -0.96 -3.12
C -2.70 1.04 0.25
H 3.37 0.87 1.02
C -4.96 0.07 0.70
H 4.27 0.98 -1.17
C -2.86 -1.07 1.43
H 1.42 -2.57 -2.68
H -0.05 0.88 2.82
H 5.19 -0.22 -0.27
C -1.95 2.39 -1.18
C -1.44 0.66 -0.03